## Geometry and vibrations (calculated, gas phase, Å, at the energy minimum)

### CC(=O)Nc1cccc2ccc(C(F)(F)F)cc12, C13H10F3NO

Frequencies (harmonic, cm-1): 15, 20, 36, 52, 87, 95, 157, 176, 187, 253, 270, 283, 349, 378, 389, 420, 464, 487, 505, 523, 534, 566, 588, 590, 613, 617, 671, 699, 749, 762, 784, 800, 852, 864, 888, 892, 930, 964, 983, 998, 1016, 1057, 1074, 1095, 1116, 1167, 1179, 1194, 1206, 1235, 1253, 1292, 1302, 1350, 1365, 1405, 1414, 1422, 1474, 1484, 1494, 1498, 1545, 1580, 1631, 1652, 1685, 1768, 3054, 3130, 3166, 3184, 3186, 3203, 3207, 3208, 3258, 3669
Zero-point energy: 543 kJ/mol
Entropy at 298.15 K (vibrations below 60 cm^-1 counted as 60): 528.7 J/(mol K)
Rotational constants (GHz): 0.624, 0.265, 0.193

28
C13H10F3NO
F -3.18 -1.24 -1.85
H -1.26 -1.06 -0.56
H -0.00 -3.81 2.55
H 1.60 3.66 0.02
C 1.01 -0.12 0.74
C -0.51 2.66 -1.28
H 0.12 -1.92 0.33
C 2.26 1.92 1.07
H 2.71 0.02 2.00
C -1.58 2.04 -1.87
F -2.88 0.00 -3.58
H 3.09 2.42 1.55
C 0.11 0.58 -0.13
C -1.01 -0.03 -0.75
C 1.35 -2.31 1.88
H -2.24 2.57 -2.54
C 0.35 1.96 -0.40
H -0.32 3.70 -1.47
N 0.78 -1.48 0.95
C 2.05 0.56 1.33
O 2.18 -1.96 2.69
H 0.46 -4.02 0.86
C 1.44 2.62 0.22
C 0.82 -3.73 1.85
C -3.00 0.02 -2.24
H 1.61 -4.40 2.16
F -4.14 0.68 -1.97
C -1.82 0.67 -1.59

### CC(=O)Nc1cccc2ccc(C(N)=O)cc12, C13H12N2O2

Frequencies (harmonic, cm-1): 18, 31, 45, 58, 93, 103, 161, 193, 198, 267, 295, 312, 356, 359, 412, 425, 469, 500, 523, 532, 534, 555, 571, 587, 610, 657, 672, 700, 756, 769, 784, 801, 851, 867, 899, 912, 930, 966, 977, 996, 1014, 1058, 1075, 1100, 1106, 1153, 1171, 1200, 1236, 1254, 1294, 1299, 1359, 1380, 1404, 1412, 1419, 1471, 1482, 1487, 1497, 1542, 1582, 1623, 1628, 1646, 1676, 1753, 1767, 3053, 3126, 3171, 3178, 3183, 3192, 3197, 3202, 3259, 3602, 3664, 3736
Zero-point energy: 600 kJ/mol
Entropy at 298.15 K (vibrations below 60 cm^-1 counted as 60): 520.4 J/(mol K)
Rotational constants (GHz): 0.688, 0.323, 0.221

29
C13H12N2O2
C 0.70 2.03 0.81
H -1.93 -0.25 -0.57
H 0.09 4.92 2.35
H 3.68 -1.65 -0.21
H 2.34 -3.53 -1.09
H 3.79 0.63 0.64
C 0.56 -0.23 -0.09
H -4.31 -1.62 -0.09
N -1.57 -1.17 -0.77
O -1.20 3.45 0.86
C -0.19 -1.34 -0.62
C 1.97 -0.36 0.05
C -0.04 0.99 0.31
C 2.71 0.73 0.56
N 0.63 4.16 1.98
C 0.46 -2.50 -0.96
H -1.10 1.16 0.24
H -0.11 -3.33 -1.35
C 1.86 -2.61 -0.81
H 2.71 2.72 1.28
H 1.45 3.88 2.49
C -0.05 3.26 1.21
C 2.11 1.90 0.93
C -2.51 -2.10 -1.13
H -3.98 -0.54 -1.45
C 2.61 -1.57 -0.32
C -3.92 -1.57 -1.11
O -2.25 -3.26 -1.40
H -4.53 -2.20 -1.75

### CC(=O)Nc1cccc2ccc(N)cc12, C12H12N2O

Frequencies (harmonic, cm-1): 29, 34, 66, 104, 133, 168, 241, 244, 282, 312, 330, 372, 422, 438, 479, 503, 526, 527, 541, 564, 616, 627, 668, 683, 734, 754, 782, 790, 840, 842, 877, 920, 931, 970, 973, 985, 1018, 1056, 1070, 1106, 1126, 1165, 1190, 1233, 1245, 1282, 1295, 1306, 1372, 1406, 1417, 1431, 1477, 1489, 1495, 1500, 1543, 1576, 1630, 1650, 1664, 1686, 1761, 3055, 3135, 3154, 3167, 3172, 3179, 3190, 3202, 3247, 3566, 3661, 3669
Zero-point energy: 574 kJ/mol
Entropy at 298.15 K (vibrations below 60 cm^-1 counted as 60): 478.5 J/(mol K)
Rotational constants (GHz): 0.945, 0.436, 0.302

27
C12H12N2O
C 0.26 1.37 0.29
H 0.66 -2.12 3.25
C -0.18 -2.34 -0.04
H 0.01 -3.79 1.54
O -1.65 -2.26 -2.52
H -0.43 0.36 -4.06
C 0.52 -0.45 1.90
H -2.15 -0.05 -4.10
C 0.08 -2.74 1.29
C 0.94 1.86 2.55
C -1.07 -1.21 -2.68
C 0.23 -0.02 0.58
H 1.22 2.58 3.30
H -0.97 -1.16 -4.80
H 0.11 0.28 -1.98
N 0.70 3.66 0.95
H 1.12 0.20 3.87
H 0.16 3.95 0.15
H -0.46 -3.07 -0.78
C -0.11 -1.01 -0.39
C 0.61 2.29 1.24
H 0.54 4.26 1.74
C 0.44 -1.82 2.24
C 0.88 0.53 2.86
C -1.14 -0.45 -3.99
H -0.02 1.73 -0.69
N -0.33 -0.58 -1.71